Bond dissociation enthalpies of O=C(CCO)C1CO1, calculated (isolated molecules, 298.15 K, ±0.5 kcal/mol)

{"bond": "C-C", "radicals_formed": "[CH2]C(=O)C1CO1 + [CH2]O", "bond_dissociation_enthalpy_kcal_per_mol": 82.5}
{"bond": "C-C", "radicals_formed": "O=[C]C1CO1 + [CH2]CO", "bond_dissociation_enthalpy_kcal_per_mol": 88.3}
{"bond": "C-C", "radicals_formed": "O=[C]CCO + [CH]1CO1", "bond_dissociation_enthalpy_kcal_per_mol": 89.8}
{"bond": "C-H", "radicals_formed": "O=C([CH]CO)C1CO1 + [H]", "bond_dissociation_enthalpy_kcal_per_mol": 93.1}
{"bond": "C-H", "radicals_formed": "O=C(C[CH]O)C1CO1 + [H]", "bond_dissociation_enthalpy_kcal_per_mol": 95.3}
{"bond": "C-O", "radicals_formed": "[CH2]CC(=O)C1CO1 + [OH]", "bond_dissociation_enthalpy_kcal_per_mol": 96.0}
{"bond": "C-H", "radicals_formed": "O=C(CCO)[C]1CO1 + [H]", "bond_dissociation_enthalpy_kcal_per_mol": 97.8}
{"bond": "C-H", "radicals_formed": "O=C(CCO)C1[CH]O1 + [H]", "bond_dissociation_enthalpy_kcal_per_mol": 104.2}
{"bond": "O-H", "radicals_formed": "[O]CCC(=O)C1CO1 + [H]", "bond_dissociation_enthalpy_kcal_per_mol": 107.2}